**Conformers, calculated (gas phase, atoms numbered as in the SMILES, hydrogens last, from a machine-learned potential, ±0.4 kJ/mol)**

CS(=O)(=O)[C@@H]1CCC[C@H](O)C1

| conformer | shape | energy above the lowest (kJ/mol) |
| --- | --- | --- |
| 1 | C1-S2-C5-C6 177°; C8-C9-O10-H23 -65°; S2 on C5 axial; O10 on C9 axial; hydrogen bond O10-H···O3 1.89 Å | 0.00 |
| 2 | C1-S2-C5-C6 64°; C8-C9-O10-H23 177°; S2 on C5 equatorial; O10 on C9 equatorial | 0.49 |
| 3 | C1-S2-C5-C6 -177°; C8-C9-O10-H23 55°; S2 on C5 equatorial; O10 on C9 equatorial | 0.51 |
| 4 | C1-S2-C5-C6 -175°; C8-C9-O10-H23 -58°; S2 on C5 equatorial; O10 on C9 equatorial | 0.67 |
| 5 | C1-S2-C5-C6 -62°; C8-C9-O10-H23 57°; S2 on C5 equatorial; O10 on C9 equatorial | 2.59 |

CS(=O)(=O)[C@@H]1CCC[C@@H](S(C)(=O)=O)C1

| conformer | shape | energy above the lowest (kJ/mol) |
| --- | --- | --- |
| 1 | C1-S2-C5-C6 -168°; C8-C9-S10-C11 -65°; S2 on C5 axial; S10 on C9 equatorial | 0.00 |
| 2 | C1-S2-C5-C6 -170°; C8-C9-S10-C11 -63°; S2 on C5 equatorial; S10 on C9 axial | 1.95 |
| 3 | C1-S2-C5-C6 -157°; C8-C9-S10-C11 -166°; S2 on C5 axial; S10 on C9 equatorial | 4.18 |
| 4 | C1-S2-C5-C6 -67°; C8-C9-S10-C11 -61°; S2 on C5 equatorial; S10 on C9 axial | 6.27 |
| 5 | C1-S2-C5-C6 -61°; C8-C9-S10-C11 61°; S2 on C5 axial; S10 on C9 equatorial | 12.80 |

CS(=O)(=O)[C@@H]1CCC[C@@H](S)C1

| conformer | shape | energy above the lowest (kJ/mol) |
| --- | --- | --- |
| 1 | C1-S2-C5-C6 -64°; C8-C9-S10-H23 -179°; S2 on C5 equatorial; S10 on C9 axial | 0.00 |
| 2 | C1-S2-C5-C6 -64°; C8-C9-S10-H23 -57°; S2 on C5 equatorial; S10 on C9 axial | 2.15 |
| 3 | C1-S2-C5-C6 -62°; C8-C9-S10-H23 59°; S2 on C5 equatorial; S10 on C9 axial | 4.28 |
| 4 | C1-S2-C5-C6 -169°; C8-C9-S10-H23 -63°; S2 on C5 axial; S10 on C9 equatorial | 5.00 |
| 5 | C1-S2-C5-C6 63°; C8-C9-S10-H23 60°; S2 on C5 equatorial; S10 on C9 axial | 6.31 |

CS(=O)(=O)[C@@H]1CCC[C@H](S)C1

| conformer | shape | energy above the lowest (kJ/mol) |
| --- | --- | --- |
| 1 | C1-S2-C5-C6 -175°; C8-C9-S10-H23 -62°; S2 on C5 equatorial; S10 on C9 equatorial | 0.00 |
| 2 | C1-S2-C5-C6 -62°; C8-C9-S10-H23 -64°; S2 on C5 equatorial; S10 on C9 equatorial | 1.30 |
| 3 | C1-S2-C5-C6 64°; C8-C9-S10-H23 178°; S2 on C5 equatorial; S10 on C9 equatorial | 1.71 |
| 4 | C1-S2-C5-C6 -177°; C8-C9-S10-H23 58°; S2 on C5 equatorial; S10 on C9 equatorial | 2.28 |
| 5 | C1-S2-C5-C6 66°; C8-C9-S10-H23 -61°; S2 on C5 equatorial; S10 on C9 equatorial | 2.41 |

CS(=O)(=O)O[C@@H]1CCC[C@@H](N)C1

| conformer | shape | energy above the lowest (kJ/mol) |
| --- | --- | --- |
| 1 | C1-S2-O5-C6 155°; S2-O5-C6-C7 -173°; C9-C10-N11-H24 -60°; O5 on C6 axial; N11 on C10 equatorial | 0.00 |
| 2 | C1-S2-O5-C6 155°; S2-O5-C6-C7 -173°; C9-C10-N11-H24 -176°; O5 on C6 axial; N11 on C10 equatorial | 1.62 |
| 3 | C1-S2-O5-C6 -177°; S2-O5-C6-C7 -139°; C9-C10-N11-H24 179°; O5 on C6 equatorial; N11 on C10 axial | 2.15 |
| 4 | C1-S2-O5-C6 149°; S2-O5-C6-C7 -170°; C9-C10-N11-H24 55°; O5 on C6 axial; N11 on C10 equatorial | 5.04 |
| 5 | C1-S2-O5-C6 -176°; S2-O5-C6-C7 -133°; C9-C10-N11-H24 62°; O5 on C6 equatorial; N11 on C10 axial | 8.31 |

CS(=O)(=O)O[C@@H]1CCC[C@H](N)C1

| conformer | shape | energy above the lowest (kJ/mol) |
| --- | --- | --- |
| 1 | C1-S2-O5-C6 -176°; S2-O5-C6-C7 -131°; C9-C10-N11-H24 179°; O5 on C6 equatorial; N11 on C10 equatorial | 0.00 |
| 2 | C1-S2-O5-C6 -180°; S2-O5-C6-C7 -139°; C9-C10-N11-H24 178°; O5 on C6 equatorial; N11 on C10 equatorial | 1.31 |
| 3 | C1-S2-O5-C6 -175°; S2-O5-C6-C7 -132°; C9-C10-N11-H24 -59°; O5 on C6 equatorial; N11 on C10 equatorial | 2.74 |
| 4 | C1-S2-O5-C6 -148°; S2-O5-C6-C7 -67°; C9-C10-N11-H24 -64°; O5 on C6 axial; N11 on C10 axial | 4.62 |
| 5 | C1-S2-O5-C6 -178°; S2-O5-C6-C7 -101°; C9-C10-N11-H24 54°; O5 on C6 axial; N11 on C10 axial | 7.38 |